**Conformers (computed, gas phase, atoms numbered as in the SMILES, hydrogens last, from a machine-learned potential, ±0.1 kcal/mol)**

N[C@](O)(CS)C(=O)O

{"conformer": "1", "shape": "H9-N1-C2-O3 80°; N1-C2-O3-H11 144°; N1-C2-C4-S5 61°; C2-C4-S5-H14 57°; N1-C2-C6-O7 -153°; hydrogen bond O3-H···O7 2.12 Å; hydrogen bond O8-H···N1 2.00 Å", "energy_above_the_lowest_kcal_per_mol": 0.00}
{"conformer": "2", "shape": "H9-N1-C2-O3 76°; N1-C2-O3-H11 145°; N1-C2-C4-S5 59°; C2-C4-S5-H14 -105°; N1-C2-C6-O7 -153°; hydrogen bond O3-H···O7 2.14 Å; hydrogen bond O8-H···N1 2.01 Å", "energy_above_the_lowest_kcal_per_mol": 2.22}
{"conformer": "3", "shape": "H9-N1-C2-O3 -61°; N1-C2-O3-H11 -158°; N1-C2-C4-S5 168°; C2-C4-S5-H14 71°; N1-C2-C6-O7 130°", "energy_above_the_lowest_kcal_per_mol": 2.69}
{"conformer": "4", "shape": "H9-N1-C2-O3 73°; N1-C2-O3-H11 147°; N1-C2-C4-S5 -61°; C2-C4-S5-H14 66°; N1-C2-C6-O7 -155°; hydrogen bond O3-H···O7 2.12 Å; hydrogen bond O8-H···N1 2.07 Å", "energy_above_the_lowest_kcal_per_mol": 2.92}
{"conformer": "5", "shape": "H9-N1-C2-O3 -178°; N1-C2-O3-H11 74°; N1-C2-C4-S5 59°; C2-C4-S5-H14 62°; N1-C2-C6-O7 -109°", "energy_above_the_lowest_kcal_per_mol": 3.64}

O=C(O)[C@H](Cc1ccccc1)C(F)F

{"conformer": "1", "shape": "O1-C2-O3-H15 1°; O1-C2-C4-C5 13°; C2-C4-C5-C6 76°; C4-C5-C6-C7 -97°; C2-C4-C12-F13 67°", "energy_above_the_lowest_kcal_per_mol": 0.00}
{"conformer": "2", "shape": "O1-C2-O3-H15 0°; O1-C2-C4-C5 -67°; C2-C4-C5-C6 -64°; C4-C5-C6-C7 -92°; C2-C4-C12-F13 178°", "energy_above_the_lowest_kcal_per_mol": 0.06}
{"conformer": "3", "shape": "O1-C2-O3-H15 0°; O1-C2-C4-C5 -165°; C2-C4-C5-C6 71°; C4-C5-C6-C7 -109°; C2-C4-C12-F13 70°", "energy_above_the_lowest_kcal_per_mol": 0.99}
{"conformer": "4", "shape": "O1-C2-O3-H15 3°; O1-C2-C4-C5 34°; C2-C4-C5-C6 178°; C4-C5-C6-C7 -74°; C2-C4-C12-F13 -55°", "energy_above_the_lowest_kcal_per_mol": 1.25}
{"conformer": "5", "shape": "O1-C2-O3-H15 0°; O1-C2-C4-C5 85°; C2-C4-C5-C6 159°; C4-C5-C6-C7 112°; C2-C4-C12-F13 177°", "energy_above_the_lowest_kcal_per_mol": 1.66}

CC[C@H](c1cncnn1)c1cc(F)cc(N)c1OCO

{"conformer": "1", "shape": "C1-C2-C3-C4 -63°; C2-C3-C4-C5 -27°; C2-C3-C10-C11 63°; C14-C15-N16-H31 -25°; C15-C17-O18-C19 88°; hydrogen bond O20-H···N9 1.91 Å", "energy_above_the_lowest_kcal_per_mol": 0.00}
{"conformer": "2", "shape": "C1-C2-C3-C4 -172°; C2-C3-C4-C5 -19°; C2-C3-C10-C11 64°; C14-C15-N16-H31 169°; C15-C17-O18-C19 90°; hydrogen bond O20-H···N9 1.91 Å", "energy_above_the_lowest_kcal_per_mol": 0.59}
{"conformer": "3", "shape": "C1-C2-C3-C4 -60°; C2-C3-C4-C5 -69°; C2-C3-C10-C11 4°; C14-C15-N16-H31 159°; C15-C17-O18-C19 -101°; hydrogen bond O20-H···N9 2.06 Å", "energy_above_the_lowest_kcal_per_mol": 2.06}
{"conformer": "4", "shape": "C1-C2-C3-C4 -175°; C2-C3-C4-C5 179°; C2-C3-C10-C11 -111°; C14-C15-N16-H31 -21°; C15-C17-O18-C19 -75°; hydrogen bond N16-H···O20 1.99 Å", "energy_above_the_lowest_kcal_per_mol": 3.86}
{"conformer": "5", "shape": "C1-C2-C3-C4 -63°; C2-C3-C4-C5 -77°; C2-C3-C10-C11 10°; C14-C15-N16-H31 25°; C15-C17-O18-C19 -69°; hydrogen bond N16-H···O20 2.15 Å", "energy_above_the_lowest_kcal_per_mol": 4.37}

CC#C[C@H]1C(=O)N[C@H]1CN

{"conformer": "1", "shape": "N7-C8-C9-N10 176°; C8-C9-N10-H19 -75°", "energy_above_the_lowest_kcal_per_mol": 0.00}
{"conformer": "2", "shape": "N7-C8-C9-N10 -64°; C8-C9-N10-H19 -74°", "energy_above_the_lowest_kcal_per_mol": 0.17}
{"conformer": "3", "shape": "N7-C8-C9-N10 45°; C8-C9-N10-H19 61°", "energy_above_the_lowest_kcal_per_mol": 0.50}
{"conformer": "4", "shape": "N7-C8-C9-N10 44°; C8-C9-N10-H19 -57°", "energy_above_the_lowest_kcal_per_mol": 0.51}
{"conformer": "5", "shape": "N7-C8-C9-N10 -66°; C8-C9-N10-H19 -167°", "energy_above_the_lowest_kcal_per_mol": 0.93}

C#CCc1cccc(/C=C/C(N)=O)c1

{"conformer": "1", "shape": "C2-C3-C4-C5 -66°; C7-C8-C9-C10 171°; C9-C10-C11-N12 179°; C10-C11-N12-H23 -10°", "energy_above_the_lowest_kcal_per_mol": 0.00}
{"conformer": "2", "shape": "C2-C3-C4-C5 -79°; C7-C8-C9-C10 170°; C9-C10-C11-N12 179°; C10-C11-N12-H23 -8°", "energy_above_the_lowest_kcal_per_mol": 0.07}
{"conformer": "3", "shape": "C2-C3-C4-C5 -99°; C7-C8-C9-C10 175°; C9-C10-C11-N12 180°; C10-C11-N12-H23 177°", "energy_above_the_lowest_kcal_per_mol": 0.09}
{"conformer": "4", "shape": "C2-C3-C4-C5 -81°; C7-C8-C9-C10 3°; C9-C10-C11-N12 -180°; C10-C11-N12-H23 175°", "energy_above_the_lowest_kcal_per_mol": 0.13}
{"conformer": "5", "shape": "C2-C3-C4-C5 -97°; C7-C8-C9-C10 -1°; C9-C10-C11-N12 180°; C10-C11-N12-H23 -2°", "energy_above_the_lowest_kcal_per_mol": 0.14}

C#CCc1cccc(/C=C\C(N)=O)c1

{"conformer": "1", "shape": "C2-C3-C4-C5 4°; C7-C8-C9-C10 143°; C9-C10-C11-N12 -55°; C10-C11-N12-H23 173°", "energy_above_the_lowest_kcal_per_mol": 0.00}
{"conformer": "2", "shape": "C2-C3-C4-C5 -104°; C7-C8-C9-C10 144°; C9-C10-C11-N12 -54°; C10-C11-N12-H23 18°", "energy_above_the_lowest_kcal_per_mol": 0.01}
{"conformer": "3", "shape": "C2-C3-C4-C5 -3°; C7-C8-C9-C10 -41°; C9-C10-C11-N12 -49°; C10-C11-N12-H23 172°", "energy_above_the_lowest_kcal_per_mol": 0.25}
{"conformer": "4", "shape": "C2-C3-C4-C5 70°; C7-C8-C9-C10 -41°; C9-C10-C11-N12 -51°; C10-C11-N12-H23 15°", "energy_above_the_lowest_kcal_per_mol": 0.54}
{"conformer": "5", "shape": "C2-C3-C4-C5 -95°; C7-C8-C9-C10 41°; C9-C10-C11-N12 51°; C10-C11-N12-H23 -15°", "energy_above_the_lowest_kcal_per_mol": 0.54}